Bonds broken and formed (calculated, isolated molecules, 298.15 K, bond dissociation enthalpies in kcal/mol, ±0.5 kcal/mol):

CCOC(=O)CC1CC1 + Br (hydrogen bromide) -> O=C(CC1CC1)OCCBr + [H][H] (hydrogen)
Broken: C-H in CCOC(=O)CC1CC1 102.9, Br-H in Br (hydrogen bromide) 87.2
Formed: C-Br in O=C(CC1CC1)OCCBr 71.1, H-H in [H][H] (hydrogen) 104.1
ΔH = 190.1 - 175.2 = 14.9 kcal/mol

CCOC(=O)CC=O + S (hydrogen sulfide) -> O=CCC(=O)OCS + C (methane)
Broken: C-C in CCOC(=O)CC=O 90.8, S-H in S (hydrogen sulfide) 90.9
Formed: C-S in O=CCC(=O)OCS 74.8, C-H in C (methane) 104.7
ΔH = 181.7 - 179.5 = 2.2 kcal/mol

CCOC(=O)CCO + ClCl (chlorine) -> CCOC(=O)CCl + OCCl
Broken: C-C in CCOC(=O)CCO 85.5, Cl-Cl in ClCl (chlorine) 57.8
Formed: C-Cl in CCOC(=O)CCl 76.3, C-Cl in OCCl 83.2
ΔH = 143.3 - 159.5 = -16.2 kcal/mol

CCOC(=O)CF + Cl (hydrogen chloride) -> CC(Cl)OC(=O)CF + [H][H] (hydrogen)
Broken: C-H in CCOC(=O)CF 98.2, Cl-H in Cl (hydrogen chloride) 103.0
Formed: C-Cl in CC(Cl)OC(=O)CF 82.9, H-H in [H][H] (hydrogen) 104.1
ΔH = 201.2 - 187.0 = 14.2 kcal/mol